Torsional profiles (calculated, gas phase, the rest relaxed at each angle, atoms numbered as in the SMILES, hydrogens last, ±0.1 kcal/mol)

**C[C@@H](N=O)P(C)C**

C1-C2-N3-O4 angle (degrees): energy (kcal/mol)
- 0: 0.2
- 60: 1.8
- 120: 1.7
- 180: 2.1
- 240: 0.3
- 300: 2.8

**CS[C@@H]1CC[C@@H]1C=O**

C1-S2-C3-C4 angle (degrees): energy (kcal/mol)
- 0: 4.5
- 60: 3.2
- 120: 7.2
- 180: 0.0
- 240: 3.1
- 300: 1.3

**O=[N+]([O-])C1=NNCC1**

O1-N2-C4-N5 angle (degrees): energy (kcal/mol)
- 0: 0.0
- 60: 2.4
- 120: 2.5
- 180: 0.0
- 240: 2.5
- 300: 2.4